Conformers, calculated (isolated molecules, atoms numbered as in the SMILES, hydrogens last, ±0.004 eV):

**NS(=O)(=O)[C@@H]1[C@H]2COC[C@]23NC[C@@]13CO**

| conformer | shape | relative energy (eV) |
| --- | --- | --- |
| 1 | H16-N1-S2-O3 -170°; N1-S2-C5-C6 166°; C12-C13-C14-O15 93°; C13-C14-O15-H29 114°; hydrogen bond N1-H···O15 2.24 Å; hydrogen bond O15-H···O4 2.13 Å | 0.000 |
| 2 | H16-N1-S2-O3 -96°; N1-S2-C5-C6 170°; C12-C13-C14-O15 94°; C13-C14-O15-H29 111°; hydrogen bond O15-H···O3 2.07 Å | 0.037 |
| 3 | H16-N1-S2-O3 -152°; N1-S2-C5-C6 44°; C12-C13-C14-O15 92°; C13-C14-O15-H29 23°; hydrogen bond O15-H···O4 2.08 Å | 0.087 |
| 4 | H16-N1-S2-O3 10°; N1-S2-C5-C6 -78°; C12-C13-C14-O15 -21°; C13-C14-O15-H29 -42°; hydrogen bond O15-H···N11 1.97 Å | 0.102 |
| 5 | H16-N1-S2-O3 9°; N1-S2-C5-C6 -69°; C12-C13-C14-O15 -142°; C13-C14-O15-H29 -82°; hydrogen bond O15-H···O4 1.87 Å | 0.123 |

**NS(=O)(=O)[C@@H]1C[C@@H](B(O)O)S[C@@H](C(=O)Nc2nnno2)C1**

| conformer | shape | relative energy (eV) |
| --- | --- | --- |
| 1 | H22-N1-S2-O3 9°; N1-S2-C5-C6 -63°; C6-C7-B8-O9 -21°; C7-B8-O9-H28 -179°; C7-B8-O10-H29 -2°; S2 on C5 equatorial; B8 on C7 axial; C13 on C12 axial | 0.000 |
| 2 | H22-N1-S2-O3 5°; N1-S2-C5-C6 63°; C6-C7-B8-O9 11°; C7-B8-O9-H28 -179°; C7-B8-O10-H29 -163°; S2 on C5 equatorial; B8 on C7 axial; C13 on C12 axial; hydrogen bond O10-H···N17 2.20 Å | 0.003 |
| 3 | H22-N1-S2-O3 175°; N1-S2-C5-C6 -172°; C6-C7-B8-O9 -22°; C7-B8-O9-H28 -179°; C7-B8-O10-H29 175°; S2 on C5 equatorial; B8 on C7 axial; C13 on C12 axial | 0.240 |

**NS(=O)(=O)[C@@H]1C[C@@H](B(O)O)S[C@H](C(=O)Nc2nnno2)C1**

| conformer | shape | relative energy (eV) |
| --- | --- | --- |
| 1 | H22-N1-S2-O3 129°; N1-S2-C5-C6 -175°; C6-C7-B8-O9 -25°; C7-B8-O9-H28 -176°; C7-B8-O10-H29 -3°; S2 on C5 equatorial; B8 on C7 axial; C13 on C12 equatorial | 0.000 |
| 2 | H22-N1-S2-O3 175°; N1-S2-C5-C6 -174°; C6-C7-B8-O9 28°; C7-B8-O9-H28 174°; C7-B8-O10-H29 -171°; S2 on C5 equatorial; B8 on C7 axial; C13 on C12 equatorial | 0.143 |
| 3 | H22-N1-S2-O3 6°; N1-S2-C5-C6 -63°; C6-C7-B8-O9 -133°; C7-B8-O9-H28 -175°; C7-B8-O10-H29 178°; S2 on C5 equatorial; B8 on C7 axial; C13 on C12 equatorial | 0.229 |

**NS(=O)(=O)[C@@H]1C[C@H](B(O)O)S[C@@H](C(=O)Nc2nnno2)C1**

| conformer | shape | relative energy (eV) |
| --- | --- | --- |
| 1 | H22-N1-S2-O3 7°; N1-S2-C5-C6 64°; C6-C7-B8-O9 -167°; C7-B8-O9-H28 2°; C7-B8-O10-H29 177°; S2 on C5 equatorial; B8 on C7 equatorial; C13 on C12 axial | 0.000 |
| 2 | H22-N1-S2-O3 8°; N1-S2-C5-C6 -64°; C6-C7-B8-O9 -157°; C7-B8-O9-H28 3°; C7-B8-O10-H29 178°; S2 on C5 equatorial; B8 on C7 equatorial; C13 on C12 axial | 0.052 |
| 3 | H22-N1-S2-O3 174°; N1-S2-C5-C6 -172°; C6-C7-B8-O9 -154°; C7-B8-O9-H28 -179°; C7-B8-O10-H29 178°; S2 on C5 equatorial; B8 on C7 equatorial; C13 on C12 axial | 0.105 |
| 4 | H22-N1-S2-O3 -127°; N1-S2-C5-C6 -62°; C6-C7-B8-O9 -154°; C7-B8-O9-H28 -179°; C7-B8-O10-H29 178°; S2 on C5 equatorial; B8 on C7 equatorial; C13 on C12 axial | 0.134 |
| 5 | H22-N1-S2-O3 44°; N1-S2-C5-C6 -172°; C6-C7-B8-O9 -173°; C7-B8-O9-H28 -180°; C7-B8-O10-H29 178°; S2 on C5 equatorial; B8 on C7 equatorial; C13 on C12 axial | 0.172 |

**NS(=O)(=O)[C@@H]1C[C@@](C(=O)Oc2cnccn2)(C(F)(F)F)C[C@@]1(F)S**

| conformer | shape | relative energy (eV) |
| --- | --- | --- |
| 1 | H25-N1-S2-O3 117°; N1-S2-C5-C6 52°; C6-C7-C8-O9 23°; C7-C8-O10-C11 178°; C8-O10-C11-C12 -89° | 0.000 |
| 2 | H25-N1-S2-O3 112°; N1-S2-C5-C6 52°; C6-C7-C8-O9 21°; C7-C8-O10-C11 -179°; C8-O10-C11-C12 99° | 0.014 |
| 3 | H25-N1-S2-O3 -154°; N1-S2-C5-C6 52°; C6-C7-C8-O9 -142°; C7-C8-O10-C11 -180°; C8-O10-C11-C12 -64° | 0.024 |
| 4 | H25-N1-S2-O3 111°; N1-S2-C5-C6 52°; C6-C7-C8-O9 -150°; C7-C8-O10-C11 -179°; C8-O10-C11-C12 69° | 0.034 |

**NS(=O)(=O)[C@@H]1C[C@](C(=O)Oc2cnccn2)(C(F)(F)F)C[C@@]1(F)S**

| conformer | shape | relative energy (eV) |
| --- | --- | --- |
| 1 | H25-N1-S2-O3 -155°; N1-S2-C5-C6 50°; C6-C7-C8-O9 100°; C7-C8-O10-C11 169°; C8-O10-C11-C12 110° | 0.000 |
| 2 | H25-N1-S2-O3 -26°; N1-S2-C5-C6 51°; C6-C7-C8-O9 134°; C7-C8-O10-C11 169°; C8-O10-C11-C12 111° | 0.000 |
| 3 | H25-N1-S2-O3 109°; N1-S2-C5-C6 50°; C6-C7-C8-O9 1°; C7-C8-O10-C11 -171°; C8-O10-C11-C12 -106° | 0.001 |
| 4 | H25-N1-S2-O3 137°; N1-S2-C5-C6 -71°; C6-C7-C8-O9 -16°; C7-C8-O10-C11 180°; C8-O10-C11-C12 97° | 0.075 |